## Enthalpies of isomers (computed, isolated molecules, 298.15 K)

### C10H12ClN7O2S (±0.3 kcal/mol)

{"isomer": "N#C[C@@]1(Cl)C[C@@H](S(=O)(=O)C/C=N/[C@H]2Cc3n[nH]nc3N2)N1", "enthalpy_above_the_lowest_of_these_kcal_per_mol": 0.0}
{"isomer": "N#C[C@@]1(Cl)C[C@@H](S(=O)(=O)C/C=N/[C@@H]2Cc3n[nH]nc3N2)N1", "enthalpy_above_the_lowest_of_these_kcal_per_mol": 1.2}
{"isomer": "N#C[C@@]1(Cl)C[C@@H](S(=O)(=O)C/C=N\\[C@H]2Cc3n[nH]nc3N2)N1", "enthalpy_above_the_lowest_of_these_kcal_per_mol": 6.0}
{"isomer": "N#C[C@@]1(Cl)C[C@@H](S(=O)(=O)C/C=N\\[C@@H]2Cc3n[nH]nc3N2)N1", "enthalpy_above_the_lowest_of_these_kcal_per_mol": 6.2}

### C7H12O3Si (±0.5 kcal/mol)

{"isomer": "C[Si](C)(C)[C@@H]1CC(=O)OC1=O", "enthalpy_above_the_lowest_of_these_kcal_per_mol": 0.0}
{"isomer": "C[Si](C)(C)CC(=C=O)C(=O)O", "enthalpy_above_the_lowest_of_these_kcal_per_mol": 20.6}
{"isomer": "O[C@@H](C[SiH3])[C@@H](O)c1ccco1", "enthalpy_above_the_lowest_of_these_kcal_per_mol": 67.9}
{"isomer": "C=C(CO/C=C/[SiH3])CC(=O)O", "enthalpy_above_the_lowest_of_these_kcal_per_mol": 69.5}
{"isomer": "CO[C@@](O)(C[SiH3])c1ccco1", "enthalpy_above_the_lowest_of_these_kcal_per_mol": 71.8}
{"isomer": "C=C[C@@H]([SiH3])OC/C=C/C(=O)O", "enthalpy_above_the_lowest_of_these_kcal_per_mol": 78.8}
{"isomer": "C=C[C@@H](OC(=O)C[SiH3])[C@@H]1CO1", "enthalpy_above_the_lowest_of_these_kcal_per_mol": 86.4}
{"isomer": "C=C[C@@H]([SiH3])OC(=O)C[C@H]1CO1", "enthalpy_above_the_lowest_of_these_kcal_per_mol": 92.9}

### C6H8N2O2 (±0.2 kcal/mol)

{"isomer": "COCCC(=O)/N=C/C#N", "enthalpy_above_the_lowest_of_these_kcal_per_mol": 0.0}
{"isomer": "COCCC(=O)/N=C\\C#N", "enthalpy_above_the_lowest_of_these_kcal_per_mol": 0.6}

### C6H10O (±0.17 kcal/mol)

{"isomer": "C1C[C@@H]2CO[C@@H]2C1", "enthalpy_above_the_lowest_of_these_kcal_per_mol": 0.0}
{"isomer": "C1C[C@@H]2CO[C@H]2C1", "enthalpy_above_the_lowest_of_these_kcal_per_mol": 30.1}

### C13H26FNO3S (±0.3 kcal/mol)

{"isomer": "COC[C@@H]1[C@@H](S)CN[C@](OC)(C(C)C)[C@@]1(F)CCO", "enthalpy_above_the_lowest_of_these_kcal_per_mol": 0.0}
{"isomer": "COC[C@@H]1[C@@H](S)CN[C@](OC)(C(C)C)[C@]1(F)CCO", "enthalpy_above_the_lowest_of_these_kcal_per_mol": 0.2}
{"isomer": "COC[C@@H]1[C@@H](S)CN[C@@](OC)(C(C)C)[C@]1(F)CCO", "enthalpy_above_the_lowest_of_these_kcal_per_mol": 3.2}
{"isomer": "COC[C@@H]1[C@H](S)CN[C@@](OC)(C(C)C)[C@@]1(F)CCO", "enthalpy_above_the_lowest_of_these_kcal_per_mol": 4.7}

### C11H10O2 (±0.2 kcal/mol)

{"isomer": "O=CC(C=O)/C=C/c1ccccc1", "enthalpy_above_the_lowest_of_these_kcal_per_mol": 0.0}
{"isomer": "O=CC(C=O)/C=C\\c1ccccc1", "enthalpy_above_the_lowest_of_these_kcal_per_mol": 1.1}